# Computed proton affinities of CC(C)C1CCCCC1C=O (gas phase, 298.15 K, ±0.02 eV)

ion formed	atom	proton affinity (eV)
CC(C)C1CCCCC1C=[OH+]	O	8.524